# Calculated geometry (gas phase, Å, at the energy minimum)

28
C11H10N6S
C 2.8250 2.7800 0.9378
H -1.2868 2.1206 2.4709
C -1.1366 -2.3290 0.2633
C -2.6923 -0.5393 -0.8155
C -0.9768 1.1960 0.5327
C 1.5174 2.2626 0.8311
C -1.6863 -1.6385 -0.7855
N 0.6179 2.4761 1.8329
H -0.3000 0.4213 -1.3756
N -0.2500 -3.2088 -0.3057
C 3.3300 1.8858 -1.0824
H -2.5800 0.0099 -1.7493
H 4.0811 1.7474 -1.8485
C -0.5703 1.9561 1.6731
N -1.1399 -2.0796 -1.9795
C 1.2195 1.5342 -0.3336
H -2.0194 -1.6219 1.8988
N 2.1542 1.3493 -1.3056
C -0.2885 -3.0146 -1.6556
H 3.0987 3.3453 1.8208
H -0.4896 -2.1415 2.1554
S -2.6277 0.6127 0.5800
N -1.3434 -2.3289 1.6462
H -3.7186 -0.9088 -0.7784
H 0.2760 -3.9056 0.1894
C -0.0761 0.9869 -0.4825
N 3.7297 2.6011 0.0022
H 0.3326 -3.5688 -2.3367
SMILES: Nc1[nH]cnc1CSc1cnc2cncnc2c1

26
C9H9ClN4O2S
N -0.5832 0.5428 2.0283
Cl 2.2912 2.3156 1.9890
C 2.7917 -0.2192 1.0828
S -1.4493 1.5031 0.9835
H -3.7486 -1.7046 -1.8675
C -2.7590 -0.2800 -0.6103
H 4.4739 0.8218 0.9593
C -1.8917 -1.0464 -2.7230
H -1.9915 -1.6644 -3.6040
C -1.6416 0.5371 -0.4757
O -0.6187 2.6117 0.6609
C 1.8916 0.7229 1.5330
C 0.6574 0.0425 1.5980
C -0.6492 0.5784 -1.4502
N 4.1399 -0.1129 0.7734
N 0.7741 -1.2215 1.2217
C -2.8810 -1.0725 -1.7448
N 2.0867 -1.3574 0.9171
H 4.7160 -0.7824 1.2614
H 0.1975 1.2376 -1.3236
H 2.4159 -2.2285 0.5456
H -3.5208 -0.2743 0.1558
H -1.1796 -0.1823 2.4074
H -0.0193 -0.1977 -3.3448
O -2.7224 1.6531 1.6048
C -0.7800 -0.2224 -2.5779
SMILES: Nc1[nH]nc(NS(=O)(=O)c2ccccc2)c1Cl

11
C3H4ClN3
C 0.6602 0.0629 -0.7661
Cl 2.3209 -0.2014 -1.0876
H -2.0156 0.0442 0.8874
N -1.5007 0.6611 -0.9905
C 0.0299 -0.2036 0.4287
N -1.2560 0.1646 0.2443
H 1.4445 -1.0808 1.5097
N 0.4823 -0.7908 1.6064
C -0.3324 0.5940 -1.6113
H -0.2326 0.9309 -2.6280
H 0.3995 -0.1812 2.4071
SMILES: Nc1[nH]ncc1Cl

37
C13H16N8
N 0.0998 -1.3134 -2.9432
H -2.8987 -0.8218 -0.6987
C 0.3010 -1.3087 0.5934
C -2.0554 -1.4413 -0.3881
C 2.6297 1.0510 2.4579
H 0.6242 -2.0247 -0.1621
C 1.6437 0.1020 2.2015
C -1.4013 0.4393 1.0995
H -2.3992 -2.0296 0.4629
C -0.9182 -0.5243 0.0641
N -1.7171 2.1023 2.4178
C 3.2385 1.0420 0.1297
H 2.0964 -0.2772 -1.1288
N 0.1386 -0.6591 -4.0765
C -1.6865 -2.3864 -1.5370
H -0.5719 0.0566 -0.7966
N -2.4756 1.0982 2.8785
N -1.1043 -0.6307 -4.5075
H 1.0192 -0.2611 3.0080
H -1.3588 -0.1932 -5.3764
C -1.1976 -1.6609 -2.7393
C 1.4379 -0.3785 0.9087
N -1.9818 -1.2358 -3.7235
H -0.9166 -3.0910 -1.2274
C -1.0194 1.7431 1.3183
H 0.7844 2.5671 1.0682
N -2.2880 0.0883 2.0743
C 3.4257 1.5288 1.4208
H 3.8627 1.3976 -0.6784
N -0.1516 2.6439 0.6837
H -1.7312 2.9996 2.8701
H -2.5656 -2.9631 -1.8193
H 4.1924 2.2645 1.6190
H -0.0822 2.4278 -0.3008
C 2.2506 0.0964 -0.1231
H -0.0020 -1.8617 1.4849
H 2.7780 1.4140 3.4656
SMILES: Nc1[nH]nnc1[C@H](CCc1nn[nH]n1)Cc1ccccc1

37
C18H13N5O
N 1.2487 -0.1158 -1.1735
C -0.7851 -2.9303 -1.4760
C -1.9181 -4.9392 -2.3186
H 3.0500 1.3536 0.0748
N 1.0785 3.6488 2.4158
C -0.4056 -2.2695 -0.5330
C 2.3077 1.6569 0.8130
C 0.4083 4.4649 3.2320
H -1.1599 5.9297 3.4451
H 0.7248 -0.6521 -1.8464
C -1.2304 -3.7416 -2.5609
C 1.4717 2.7543 0.1952
C 0.7085 3.6663 1.1340
N -0.2577 4.4066 0.5893
O 1.3567 2.8804 -1.0038
C -1.3921 -4.1244 -4.7869
C 1.4068 0.4979 1.1658
H -1.7089 5.8046 0.9927
C -0.6186 5.2758 2.7789
C 0.2706 -0.8481 2.8379
C -0.2127 -1.6771 1.8403
C 0.0937 -1.4288 0.4992
H -0.8380 -2.5254 2.0799
H 1.4667 0.8884 3.2561
C 0.9044 -0.3280 0.1418
H 1.4185 0.8388 -1.4527
C -0.9179 5.2052 1.4243
H 2.7998 2.0212 1.7098
N -2.3393 -5.7276 -3.3009
C -2.0695 -5.3128 -4.5409
H 0.0323 -1.0408 3.8731
H -2.1219 -5.2512 -1.3032
N -0.9665 -3.3274 -3.8090
H -2.4018 -5.9421 -5.3550
H -1.1859 -3.8047 -5.7995
C 1.0758 0.2330 2.4892
H 0.7064 4.4604 4.2721
SMILES: Nc1c(C#Cc2cnccn2)cccc1CC(=O)c1ncccn1

19
C5H6BFN2O3S
S -1.5933 1.3947 2.5963
N -1.4800 0.9781 -1.3381
B 1.6401 -0.1879 -1.0730
C -1.3250 0.9193 0.0674
H 0.2425 -0.1946 2.8218
O 1.2624 0.8216 -1.8795
F -3.0523 2.4618 0.6465
H -2.1656 1.6723 -1.6013
C -2.0515 1.6372 0.9620
H -1.7663 0.0855 -1.7198
N 0.7187 -1.9181 0.6269
C 0.6613 -0.7545 0.0770
O 1.7415 -2.7181 0.0837
H 0.3276 1.0716 -1.7902
C -0.3380 0.1210 0.7360
O 2.8944 -0.6746 -1.2149
H 3.0273 -1.4597 -0.6787
H 1.6508 -3.5316 0.5844
C -0.3947 0.2761 2.0934
SMILES: Nc1c(/C(=N/O)B(O)O)csc1F